Calculated conformers of COCOC(=O)/C=C/C(F)F (gas phase, atoms numbered as in the SMILES, hydrogens last, machine-learned potential, ±0.4 kJ/mol)

conformer: shape, ΔE (kJ/mol)
1: C1-O2-C3-O4 -74°; O2-C3-O4-C5 102°; C3-O4-C5-O6 0°; O4-C5-C7-C8 -176°; C7-C8-C9-F10 -124°, 0.00
2: C1-O2-C3-O4 -68°; O2-C3-O4-C5 -84°; C3-O4-C5-O6 -4°; O4-C5-C7-C8 -176°; C7-C8-C9-F10 -124°, 0.34
3: C1-O2-C3-O4 68°; O2-C3-O4-C5 86°; C3-O4-C5-O6 6°; O4-C5-C7-C8 3°; C7-C8-C9-F10 -119°, 0.88
4: C1-O2-C3-O4 -72°; O2-C3-O4-C5 -180°; C3-O4-C5-O6 -1°; O4-C5-C7-C8 179°; C7-C8-C9-F10 -122°, 1.40
5: C1-O2-C3-O4 72°; O2-C3-O4-C5 -180°; C3-O4-C5-O6 0°; O4-C5-C7-C8 1°; C7-C8-C9-F10 126°, 3.57